## Enthalpies of homolysis of [N-]=[N+]=CC(F)F, calculated (isolated molecules, 298.15 K, ±0.018 eV)

bond: radicals formed | enthalpy of homolysis (eV)
C-C: [CH]=[N+]=[N-] + F[CH]F | 3.895
C-H: [N-]=[N+]=C[C](F)F + [H] (hydrogen atom) | 4.117
C-F: [N-]=[N+]=C[CH]F + [F] (fluorine atom) | 4.199
C-H: [N-]=[N+]=[C]C(F)F + [H] (hydrogen atom) | 4.392